Conformers of O=C[C@H]1CC[C@H](C(F)(F)F)N1, computed (gas phase, atoms numbered as in the SMILES, hydrogens last, machine-learned potential, ±0.1 kcal/mol)

conformer: shape | energy above the lowest (kcal/mol)
- 1: O1-C2-C3-C4 -114°; C5-C6-C7-F8 -54° | 0.00
- 2: O1-C2-C3-C4 -111°; C5-C6-C7-F8 -57°; hydrogen bond N11-H···O1 2.23 Å | 0.96
- 3: O1-C2-C3-C4 106°; C5-C6-C7-F8 63° | 1.79
- 4: O1-C2-C3-C4 14°; C5-C6-C7-F8 55° | 3.37
- 5: O1-C2-C3-C4 16°; C5-C6-C7-F8 -64° | 3.52